# Computed acidities (gas phase, 298.15 K, ±3 kJ/mol)

## C#Cc1cn(CCCS(=O)(=O)c2cncc(C=NO)c2)nn1

ion formed	atom	deprotonation enthalpy (kJ/mol)
C#Cc1cn(CCCS(=O)(=O)c2cncc(C=N[O-])c2)nn1	O	1397
C#Cc1cn(CC[CH-]S(=O)(=O)c2cncc(C=NO)c2)nn1	C	1442
[C-]#Cc1cn(CCCS(=O)(=O)c2cncc(C=NO)c2)nn1	C	1479

## C#Cc1cn[nH]c1

ion formed	atom	deprotonation enthalpy (kJ/mol)
C#Cc1cn[n-]c1	N	1441
[C-]#Cc1cn[nH]c1	C	1564

## C#Cc1cnc(Cl)c(B(O)OCC2CCCNC3SCSCC23)c1

ion formed	atom	deprotonation enthalpy (kJ/mol)
C#Cc1cnc(Cl)c(B([O-])OCC2CCCNC3SCSCC23)c1	O	1422
[C-]#Cc1cnc(Cl)c(B(O)OCC2CCCNC3SCSCC23)c1	C	1522
C#Cc1cnc(Cl)c(B(O)OCC2CCC[N-]C3SCSCC23)c1	N	1566